# Deprotonation enthalpies, calculated (gas phase, 298.15 K, ±0.02 eV)

## C#CC1CCCC(C(C)(C)C)C1

ion formed: atom; deprotonation enthalpy (eV)
[C-]#CC1CCCC(C(C)(C)C)C1: C; 16.396

## CC(=O)Nc1cocc1CN

CC(=O)[N-]c1cocc1CN: N; 15.034
[CH2-]C(=O)Nc1cocc1CN: C; 16.102

## N#CCCc1cccc(CN)c1

N#C[CH-]Cc1cccc(CN)c1: C; 15.944
N#CCCc1cccc(C[NH-])c1: N; 16.743

## COCCC(=O)C=C(O)c1ccc(C)cc1

COCCC(=O)C=C([O-])c1ccc(C)cc1: O; 14.742
COC[CH-]C(=O)C=C(O)c1ccc(C)cc1: C; 15.054

## C#CC1CC(Cc2ccccc2)CCC1C#N

[C-]#CC1CC(Cc2ccccc2)CCC1C#N: C; 15.904
C#CC1CC(Cc2ccccc2)CC[C-]1C#N: C; 16.004

## C=CCC(=O)C=C(O)c1ccc(F)cc1

C=CCC(=O)C=C([O-])c1ccc(F)cc1: O; 14.541
C=C[CH-]C(=O)C=C(O)c1ccc(F)cc1: C; 14.635

## NC(=O)CC(=O)CC(=O)OO

NC(=O)CC(=O)[CH-]C(=O)OO: C; 13.945
NC(=O)[CH-]C(=O)CC(=O)OO: C; 14.274
[NH-]C(=O)CC(=O)CC(=O)OO: N; 14.840
NC(=O)CC(=O)CC(=O)O[O-]: O; 14.877

## COCC(Nc1ccc([N+](=O)[O-])cc1)C(=O)O

COCC(Nc1ccc([N+](=O)[O-])cc1)C(=O)[O-]: O; 13.923
COCC([N-]c1ccc([N+](=O)[O-])cc1)C(=O)O: N; 14.227
COC[C-](Nc1ccc([N+](=O)[O-])cc1)C(=O)O: C; 14.894